**Conformers, calculated (gas phase, atoms numbered as in the SMILES, hydrogens last, from a machine-learned potential, ±0.4 kJ/mol)**

CS(=O)(=O)C[C@H]1CO1:

| conformer | shape | ΔE (kJ/mol) |
| --- | --- | --- |
| 1 | C1-S2-C5-C6 65°; S2-C5-C6-C7 -149° | 0.0 |
| 2 | C1-S2-C5-C6 -69°; S2-C5-C6-C7 -33° | 7.1 |
| 3 | C1-S2-C5-C6 176°; S2-C5-C6-C7 85° | 8.0 |
| 4 | C1-S2-C5-C6 -67°; S2-C5-C6-C7 97° | 8.1 |
| 5 | C1-S2-C5-C6 63°; S2-C5-C6-C7 79° | 9.6 |

NS(=O)(=O)c1ccc(CN[C@H](S)OC(=O)C2CCCCC2)cc1O:

| conformer | shape | ΔE (kJ/mol) |
| --- | --- | --- |
| 1 | H25-N1-S2-O3 -140°; N1-S2-C5-C6 -94°; C7-C8-C9-N10 -91°; C8-C9-N10-C11 63°; C9-N10-C11-S12 -169°; C14 on C16 axial; hydrogen bond O24-H···O3 1.82 Å | 0.0 |
| 2 | H25-N1-S2-O3 49°; N1-S2-C5-C6 -96°; C7-C8-C9-N10 -141°; C8-C9-N10-C11 -176°; C9-N10-C11-S12 -166°; C14 on C16 axial; hydrogen bond O24-H···O3 1.82 Å | 0.4 |
| 3 | H25-N1-S2-O3 50°; N1-S2-C5-C6 94°; C7-C8-C9-N10 35°; C8-C9-N10-C11 97°; C9-N10-C11-S12 -59°; C14 on C16 equatorial; hydrogen bond N10-H···O15 2.29 Å; hydrogen bond O24-H···O4 1.81 Å | 2.3 |
| 4 | H25-N1-S2-O3 -10°; N1-S2-C5-C6 -96°; C7-C8-C9-N10 -143°; C8-C9-N10-C11 -173°; C9-N10-C11-S12 -79°; C14 on C16 equatorial; hydrogen bond O24-H···O4 1.83 Å | 4.0 |
| 5 | H25-N1-S2-O3 143°; N1-S2-C5-C6 -76°; C7-C8-C9-N10 -41°; C8-C9-N10-C11 175°; C9-N10-C11-S12 -179°; hydrogen bond O24-H···O4 1.77 Å | 25.0 |

CC(C)c1nccc(CO)n1:

| conformer | shape | ΔE (kJ/mol) |
| --- | --- | --- |
| 1 | C1-C2-C4-N5 -119°; C7-C8-C9-O10 179°; C8-C9-O10-H23 1°; hydrogen bond O10-H···N11 1.99 Å | 0.0 |
| 2 | C1-C2-C4-N5 62°; C7-C8-C9-O10 -179°; C8-C9-O10-H23 0°; hydrogen bond O10-H···N11 1.99 Å | 0.1 |
| 3 | C1-C2-C4-N5 114°; C7-C8-C9-O10 0°; C8-C9-O10-H23 179° | 7.3 |

CC/C=C/C(=O)OCc1ccc(N)cc1:

| conformer | shape | ΔE (kJ/mol) |
| --- | --- | --- |
| 1 | C1-C2-C3-C4 -1°; C3-C4-C5-O6 -1°; C4-C5-O7-C8 179°; C5-O7-C8-C9 -87°; O7-C8-C9-C10 -88° | 0.0 |
| 2 | C1-C2-C3-C4 -1°; C3-C4-C5-O6 -2°; C4-C5-O7-C8 -178°; C5-O7-C8-C9 84°; O7-C8-C9-C10 -95° | 0.0 |
| 3 | C1-C2-C3-C4 119°; C3-C4-C5-O6 -1°; C4-C5-O7-C8 179°; C5-O7-C8-C9 -87°; O7-C8-C9-C10 93° | 0.4 |
| 4 | C1-C2-C3-C4 123°; C3-C4-C5-O6 1°; C4-C5-O7-C8 -179°; C5-O7-C8-C9 87°; O7-C8-C9-C10 -93° | 0.5 |
| 5 | C1-C2-C3-C4 0°; C3-C4-C5-O6 0°; C4-C5-O7-C8 180°; C5-O7-C8-C9 180°; O7-C8-C9-C10 84° | 2.6 |

CC/C=C\C(=O)OCc1ccc(N)cc1:

| conformer | shape | ΔE (kJ/mol) |
| --- | --- | --- |
| 1 | C1-C2-C3-C4 -96°; C3-C4-C5-O6 11°; C4-C5-O7-C8 -179°; C5-O7-C8-C9 86°; O7-C8-C9-C10 -95° | 0.0 |
| 2 | C1-C2-C3-C4 -96°; C3-C4-C5-O6 12°; C4-C5-O7-C8 177°; C5-O7-C8-C9 -84°; O7-C8-C9-C10 -81° | 0.0 |
| 3 | C1-C2-C3-C4 -109°; C3-C4-C5-O6 10°; C4-C5-O7-C8 178°; C5-O7-C8-C9 -84°; O7-C8-C9-C10 97° | 0.3 |
| 4 | C1-C2-C3-C4 -97°; C3-C4-C5-O6 11°; C4-C5-O7-C8 180°; C5-O7-C8-C9 -180°; O7-C8-C9-C10 88° | 2.8 |

CC(C)(C/C(C#N)=C\c1cccc(OC(F)(F)F)c1)c1nnns1:

| conformer | shape | ΔE (kJ/mol) |
| --- | --- | --- |
| 1 | C1-C2-C4-C5 57°; C2-C4-C5-C6 -84°; C5-C8-C9-C10 -129°; C12-C13-O14-C15 151°; C13-O14-C15-F16 -167° | 0.0 |
| 2 | C1-C2-C4-C5 -177°; C2-C4-C5-C6 84°; C5-C8-C9-C10 128°; C12-C13-O14-C15 88°; C13-O14-C15-F16 -61° | 1.4 |
| 3 | C1-C2-C4-C5 54°; C2-C4-C5-C6 -84°; C5-C8-C9-C10 53°; C12-C13-O14-C15 -10°; C13-O14-C15-F16 -175° | 2.1 |
| 4 | C1-C2-C4-C5 81°; C2-C4-C5-C6 -60°; C5-C8-C9-C10 138°; C12-C13-O14-C15 -101°; C13-O14-C15-F16 178° | 3.8 |